# Reaction thermochemistry, calculated (isolated molecules, 298.15 K, ±0.7 kcal/mol)

{"reaction": "OCCOc1cccc(C(F)(F)F)c1 + O[N+](=O)[O-] = O=[N+]([O-])c1cc(OCCO)cc(C(F)(F)F)c1 + O", "reaction_enthalpy_kcal_per_mol": -28.5}
{"reaction": "OCCOc1cccc(C(F)(F)F)c1 + C = CCO + COc1cccc(C(F)(F)F)c1", "reaction_enthalpy_kcal_per_mol": 5.9}
{"reaction": "CSCN(C)C(=O)CF + ClCl = CSCN(CCl)C(=O)CF + Cl", "reaction_enthalpy_kcal_per_mol": -30.0}
{"reaction": "CSCN(C)C(=O)CF + C = CCF + CSCN(C)C=O", "reaction_enthalpy_kcal_per_mol": 1.2}
{"reaction": "c1nc2c(s1)NCN2 + O[N+](=O)[O-] = O=[N+]([O-])c1nc2c(s1)NCN2 + O", "reaction_enthalpy_kcal_per_mol": -25.1}
{"reaction": "c1nc2c(s1)NCN2 + ClCl = ClC1Nc2ncsc2N1 + Cl", "reaction_enthalpy_kcal_per_mol": -37.7}